## Computed bond dissociation enthalpies (gas phase, 298.15 K, ±2 kJ/mol)

### C#Cc1cc(C(=O)OC)no1

| bond | radicals formed | bond dissociation enthalpy (kJ/mol) |
| --- | --- | --- |
| C-C | [C]#C + COC(=O)c1c[c]on1 | 605.1 |
| C-C | C#Cc1c[c]no1 + CO[C]=O | 452.2 |
| C-O | C#Cc1cc([C]=O)no1 + methoxy radical (C[O]) | 423.4 |
| C-O | C#Cc1cc(C([O])=O)no1 + methyl radical ([CH3]) | 377.3 |
| C-H | [C]#Cc1cc(C(=O)OC)no1 + hydrogen atom ([H]) | 552.8 |
| C-H | C#Cc1[c]c(C(=O)OC)no1 + hydrogen atom ([H]) | 516.4 |
| C-H | C#Cc1cc(C(=O)O[CH2])no1 + hydrogen atom ([H]) | 417.1 |

### C#Cc1cc(C(C)=O)no1

| bond | radicals formed | bond dissociation enthalpy (kJ/mol) |
| --- | --- | --- |
| C-C | [C]#C + CC(=O)c1c[c]on1 | 605.1 |
| C-C | C#Cc1c[c]no1 + acetyl radical (C[C]=O) | 426.2 |
| C-C | C#Cc1cc([C]=O)no1 + methyl radical ([CH3]) | 373.7 |
| C-H | [C]#Cc1cc(C(C)=O)no1 + hydrogen atom ([H]) | 553.2 |
| C-H | C#Cc1[c]c(C(C)=O)no1 + hydrogen atom ([H]) | 516.5 |
| C-H | C#Cc1cc(C([CH2])=O)no1 + hydrogen atom ([H]) | 400.9 |

### C#Cc1cc(C(F)(F)F)no1

| bond | radicals formed | bond dissociation enthalpy (kJ/mol) |
| --- | --- | --- |
| C-C | [C]#C + FC(F)(F)c1c[c]on1 | 606.2 |
| C-C | C#Cc1c[c]no1 + F[C](F)F | 459.6 |
| C-F | C#Cc1cc([C](F)F)no1 + fluorine atom ([F]) | 524.9 |
| C-H | [C]#Cc1cc(C(F)(F)F)no1 + hydrogen atom ([H]) | 555.6 |
| C-H | C#Cc1[c]c(C(F)(F)F)no1 + hydrogen atom ([H]) | 514.4 |

### C#Cc1cc(C(N)=O)no1

| bond | radicals formed | bond dissociation enthalpy (kJ/mol) |
| --- | --- | --- |
| C-C | [C]#C + NC(=O)c1c[c]on1 | 605.8 |
| C-C | C#Cc1c[c]no1 + N[C]=O | 444.8 |
| C-N | C#Cc1cc([C]=O)no1 + amino radical ([NH2]) | 435.6 |
| C-H | [C]#Cc1cc(C(N)=O)no1 + hydrogen atom ([H]) | 553.1 |
| C-H | C#Cc1[c]c(C(N)=O)no1 + hydrogen atom ([H]) | 517.7 |
| N-H | C#Cc1cc(C([NH])=O)no1 + hydrogen atom ([H]) | 487.5 |